**Binding of pairs of molecules, computed (isolated molecules, best geometry found, against the relaxed molecules far apart, machine-learned potential, ±0.1 kcal/mol)**

{"pair": "NC[SiH2]CC=O with benzene (c1ccccc1)", "interaction_energy_kcal_per_mol": -5.2}